**Isomers of C8H7BrF3N (calculated, gas phase, 298.15 K, from a machine-learned potential, ±2 kJ/mol)**

| isomer | relative enthalpy (kJ/mol) |
| --- | --- |
| FC(F)(F)c1cccc(NCBr)c1 | 0 |
| FC(F)(F)CNc1cccc(Br)c1 | 15 |